Enthalpies of homolysis (calculated, gas phase, 298.15 K, ±0.5 kcal/mol):

**CSc1cc(CN)on1**

bond,radicals formed,enthalpy of homolysis (kcal/mol)
C-H,CSc1[c]c(CN)on1 + [H],121.6
C-C,CSc1c[c]on1 + [CH2]N,103.6
N-H,CSc1cc(C[NH])on1 + [H],100.7
C-H,[CH2]Sc1cc(CN)on1 + [H],95.9
C-S,C[S] + NCc1c[c]no1,91.6
C-H,CSc1cc([CH]N)on1 + [H],81.1
C-N,[CH2]c1cc(SC)no1 + [NH2],73.2
C-S,[CH3] + NCc1cc([S])no1,72.5

**CSc1ccno1**

bond,radicals formed,enthalpy of homolysis (kcal/mol)
C-H,CSc1[c]cno1 + [H],122.0
C-H,CSc1c[c]no1 + [H],116.4
C-H,[CH2]Sc1ccno1 + [H],95.6
C-S,C[S] + [c]1ccno1,92.4
C-S,[CH3] + [S]c1ccno1,66.1